## Calculated conformers (isolated molecules, atoms numbered as in the SMILES, hydrogens last, ±0.004 eV)

### C=C(C)/C=C\C(=O)CC

{"conformer": "1", "shape": "C1-C2-C4-C5 -173°; C4-C5-C6-O7 41°; C5-C6-C8-C9 -179°", "energy_above_the_lowest_ev": 0.000}
{"conformer": "2", "shape": "C1-C2-C4-C5 -43°; C4-C5-C6-O7 128°; C5-C6-C8-C9 155°", "energy_above_the_lowest_ev": 0.027}

### C=C(C)/C=C\C(=O)CC#CC

{"conformer": "1", "shape": "C1-C2-C4-C5 -172°; C4-C5-C6-O7 36°; C5-C6-C8-C9 47°", "energy_above_the_lowest_ev": 0.000}
{"conformer": "2", "shape": "C1-C2-C4-C5 170°; C4-C5-C6-O7 -33°; C5-C6-C8-C9 -48°", "energy_above_the_lowest_ev": 0.000}
{"conformer": "3", "shape": "C1-C2-C4-C5 51°; C4-C5-C6-O7 -144°; C5-C6-C8-C9 35°", "energy_above_the_lowest_ev": 0.020}
{"conformer": "4", "shape": "C1-C2-C4-C5 51°; C4-C5-C6-O7 -147°; C5-C6-C8-C9 37°", "energy_above_the_lowest_ev": 0.020}

### C=C(C)/C=C/C(=O)CC(=O)O

{"conformer": "1", "shape": "C1-C2-C4-C5 -180°; C4-C5-C6-O7 -180°; C5-C6-C8-C9 179°; C6-C8-C9-O10 -179°; C8-C9-O11-H21 0°; hydrogen bond O11-H···O7 1.70 Å", "energy_above_the_lowest_ev": 0.000}
{"conformer": "2", "shape": "C1-C2-C4-C5 180°; C4-C5-C6-O7 0°; C5-C6-C8-C9 180°; C6-C8-C9-O10 -180°; C8-C9-O11-H21 0°; hydrogen bond O11-H···O7 1.71 Å", "energy_above_the_lowest_ev": 0.003}
{"conformer": "3", "shape": "C1-C2-C4-C5 -180°; C4-C5-C6-O7 2°; C5-C6-C8-C9 57°; C6-C8-C9-O10 -85°; C8-C9-O11-H21 -177°", "energy_above_the_lowest_ev": 0.047}
{"conformer": "4", "shape": "C1-C2-C4-C5 -179°; C4-C5-C6-O7 -179°; C5-C6-C8-C9 178°; C6-C8-C9-O10 -96°; C8-C9-O11-H21 -177°", "energy_above_the_lowest_ev": 0.052}
{"conformer": "5", "shape": "C1-C2-C4-C5 179°; C4-C5-C6-O7 -5°; C5-C6-C8-C9 65°; C6-C8-C9-O10 -12°; C8-C9-O11-H21 180°", "energy_above_the_lowest_ev": 0.063}

### C=C(C)/C=C\C(=O)CC(=O)O

{"conformer": "1", "shape": "C1-C2-C4-C5 -45°; C4-C5-C6-O7 139°; C5-C6-C8-C9 136°; C6-C8-C9-O10 -144°; C8-C9-O11-H21 -7°; hydrogen bond O11-H···O7 1.82 Å", "energy_above_the_lowest_ev": 0.000}
{"conformer": "2", "shape": "C1-C2-C4-C5 173°; C4-C5-C6-O7 -33°; C5-C6-C8-C9 -161°; C6-C8-C9-O10 160°; C8-C9-O11-H21 7°; hydrogen bond O11-H···O7 1.73 Å", "energy_above_the_lowest_ev": 0.040}
{"conformer": "3", "shape": "C1-C2-C4-C5 -173°; C4-C5-C6-O7 37°; C5-C6-C8-C9 -154°; C6-C8-C9-O10 158°; C8-C9-O11-H21 8°; hydrogen bond O11-H···O7 1.74 Å", "energy_above_the_lowest_ev": 0.040}
{"conformer": "4", "shape": "C1-C2-C4-C5 -56°; C4-C5-C6-O7 158°; C5-C6-C8-C9 -139°; C6-C8-C9-O10 149°; C8-C9-O11-H21 9°; hydrogen bond O11-H···O7 1.76 Å", "energy_above_the_lowest_ev": 0.052}
{"conformer": "5", "shape": "C1-C2-C4-C5 -173°; C4-C5-C6-O7 41°; C5-C6-C8-C9 73°; C6-C8-C9-O10 12°; C8-C9-O11-H21 -178°", "energy_above_the_lowest_ev": 0.060}

### C=C(C)/C=C/C(=O)CC(N)=O

{"conformer": "1", "shape": "C1-C2-C4-C5 178°; C4-C5-C6-O7 166°; C5-C6-C8-C9 88°; C6-C8-C9-N10 63°; C8-C9-N10-H21 -12°", "energy_above_the_lowest_ev": 0.000}
{"conformer": "2", "shape": "C1-C2-C4-C5 179°; C4-C5-C6-O7 -2°; C5-C6-C8-C9 150°; C6-C8-C9-N10 37°; C8-C9-N10-H21 -174°; hydrogen bond N10-H···O7 1.97 Å", "energy_above_the_lowest_ev": 0.017}
{"conformer": "3", "shape": "C1-C2-C4-C5 -180°; C4-C5-C6-O7 1°; C5-C6-C8-C9 156°; C6-C8-C9-N10 32°; C8-C9-N10-H21 -17°; hydrogen bond N10-H···O7 1.95 Å", "energy_above_the_lowest_ev": 0.017}
{"conformer": "4", "shape": "C1-C2-C4-C5 -179°; C4-C5-C6-O7 -176°; C5-C6-C8-C9 168°; C6-C8-C9-N10 23°; C8-C9-N10-H21 -177°; hydrogen bond N10-H···O7 1.93 Å", "energy_above_the_lowest_ev": 0.020}

### C=C(C)/C=C\C(=O)CC(N)=O

{"conformer": "1", "shape": "C1-C2-C4-C5 -47°; C4-C5-C6-O7 142°; C5-C6-C8-C9 130°; C6-C8-C9-N10 43°; C8-C9-N10-H21 -9°; hydrogen bond N10-H···O7 2.06 Å", "energy_above_the_lowest_ev": 0.000}
{"conformer": "2", "shape": "C1-C2-C4-C5 51°; C4-C5-C6-O7 -148°; C5-C6-C8-C9 123°; C6-C8-C9-N10 50°; C8-C9-N10-H21 -18°; hydrogen bond N10-H···O7 2.05 Å", "energy_above_the_lowest_ev": 0.060}
{"conformer": "3", "shape": "C1-C2-C4-C5 172°; C4-C5-C6-O7 -37°; C5-C6-C8-C9 -128°; C6-C8-C9-N10 -48°; C8-C9-N10-H21 175°; hydrogen bond N10-H···O7 2.06 Å", "energy_above_the_lowest_ev": 0.061}
{"conformer": "4", "shape": "C1-C2-C4-C5 71°; C4-C5-C6-O7 -167°; C5-C6-C8-C9 90°; C6-C8-C9-N10 62°; C8-C9-N10-H21 -172°", "energy_above_the_lowest_ev": 0.085}